## Dissociation curves of C/N=C/C[SiH3] and benzonitrile (N#Cc1ccccc1), Si···C (computed, isolated molecules, molecules kept rigid in the shapes that they have in contact, zero with the same shapes far apart, ±0.1 kcal/mol)

distance (Å): interaction energy (kcal/mol)
3.88: -3.1
4.08: -4.0
4.28: -4.2
4.48: -4.1
4.68: -3.7
4.98: -3.1
5.28: -2.5
5.78: -1.6
6.28: -1.1
7.28: -0.5
8.28: -0.2
10.28: -0.1